## Computed reaction enthalpies from bond strengths (gas phase, 298.15 K, bond dissociation enthalpies in kJ/mol, ±2 kJ/mol)

FC=Cc1ccsc1 + methane, C → CC=CF + thiophene, c1ccsc1; broken C-C in FC=Cc1ccsc1 514, C-H in methane, C 438; formed C-C in CC=CF 441, C-H in thiophene, c1ccsc1 483; ΔH 952 - 924 = 28 kJ/mol